Enthalpies of homolysis (computed, isolated molecules, 298.15 K, ±2 kJ/mol)

CC(=O)Nc1cc2ccc(N(C)C)cc2o1:

| bond | radicals formed | enthalpy of homolysis (kJ/mol) |
| --- | --- | --- |
| C-C | [CH3] + CN(C)c1ccc2cc(N[C]=O)oc2c1 | 374 |
| C-N | C[C]=O + CN(C)c1ccc2cc([NH])oc2c1 | 288 |
| C-N | CC([NH])=O + CN(C)c1ccc2c[c]oc2c1 | 494 |
| C-N | CC(=O)Nc1cc2cc[c]cc2o1 + C[N]C | 392 |
| C-N | C[N]c1ccc2cc(NC(C)=O)oc2c1 + [CH3] | 278 |
| C-H | [CH2]C(=O)Nc1cc2ccc(N(C)C)cc2o1 + [H] | 407 |
| N-H | CC(=O)[N]c1cc2ccc(N(C)C)cc2o1 + [H] | 343 |
| C-H | CC(=O)Nc1[c]c2ccc(N(C)C)cc2o1 + [H] | 509 |
| C-H | CC(=O)Nc1cc2[c]cc(N(C)C)cc2o1 + [H] | 474 |
| C-H | CC(=O)Nc1cc2c[c]c(N(C)C)cc2o1 + [H] | 466 |
| C-H | [CH2]N(C)c1ccc2cc(NC(C)=O)oc2c1 + [H] | 376 |
| C-H | CC(=O)Nc1cc2ccc(N(C)C)[c]c2o1 + [H] | 476 |

C#Cc1coc(C2CC2)n1:

| bond | radicals formed | enthalpy of homolysis (kJ/mol) |
| --- | --- | --- |
| C-C | [C]#C + [c]1coc(C2CC2)n1 | 606 |
| C-C | C#Cc1co[c]n1 + [CH]1CC1 | 517 |
| C-H | [C]#Cc1coc(C2CC2)n1 + [H] | 542 |
| C-H | C#Cc1[c]oc(C2CC2)n1 + [H] | 510 |
| C-H | C#Cc1coc([C]2CC2)n1 + [H] | 422 |
| C-H | C#Cc1coc(C2[CH]C2)n1 + [H] | 457 |

O=S(=O)(NCC(F)(F)F)c1cccc(S)c1:

| bond | radicals formed | enthalpy of homolysis (kJ/mol) |
| --- | --- | --- |
| N-S | O=[S](=O)c1cccc(S)c1 + [NH]CC(F)(F)F | 309 |
| C-N | [NH]S(=O)(=O)c1cccc(S)c1 + [CH2]C(F)(F)F | 384 |
| C-C | [CH2]NS(=O)(=O)c1cccc(S)c1 + F[C](F)F | 390 |
| C-F | O=S(=O)(NC[C](F)F)c1cccc(S)c1 + [F] | 530 |
| C-S | O=[S](=O)NCC(F)(F)F + Sc1c[c]ccc1 | 355 |
| C-S | O=S(=O)(NCC(F)(F)F)c1c[c]ccc1 + [SH] | 368 |
| N-H | O=S(=O)([N]CC(F)(F)F)c1cccc(S)c1 + [H] | 440 |
| C-H | O=S(=O)(N[CH]C(F)(F)F)c1cccc(S)c1 + [H] | 400 |
| C-H | O=S(=O)(NCC(F)(F)F)c1[c]ccc(S)c1 + [H] | 481 |
| C-H | O=S(=O)(NCC(F)(F)F)c1c[c]cc(S)c1 + [H] | 474 |
| C-H | O=S(=O)(NCC(F)(F)F)c1cc[c]c(S)c1 + [H] | 475 |
| S-H | O=S(=O)(NCC(F)(F)F)c1cccc([S])c1 + [H] | 342 |
| C-H | O=S(=O)(NCC(F)(F)F)c1[c]c(S)ccc1 + [H] | 480 |

Clc1cn[nH]c1:

| bond | radicals formed | enthalpy of homolysis (kJ/mol) |
| --- | --- | --- |
| C-Cl | [Cl] + [c]1cn[nH]c1 | 423 |
| C-H | Clc1[c]n[nH]c1 + [H] | 498 |
| N-H | ClC1=C[N]N=C1 + [H] | 439 |
| C-H | Clc1[c][nH]nc1 + [H] | 507 |

C#CCCC(C)CO:

| bond | radicals formed | enthalpy of homolysis (kJ/mol) |
| --- | --- | --- |
| C-C | [C]#C + [CH2]CC(C)CO | 528 |
| C-C | C#C[CH2] + [CH2]C(C)CO | 331 |
| C-C | C#CC[CH2] + C[CH]CO | 375 |
| C-C | C#CCC[CH]CO + [CH3] | 375 |
| C-C | C#CCC[CH]C + [CH2]O | 359 |
| C-O | C#CCCC([CH2])C + [OH] | 397 |
| C-H | [C]#CCCC(C)CO + [H] | 558 |
| C-H | C#C[CH]CC(C)CO + [H] | 369 |
| C-H | C#CC[CH]C(C)CO + [H] | 417 |
| C-H | C#CCC[C](C)CO + [H] | 405 |
| C-H | C#CCCC([CH2])CO + [H] | 425 |
| C-H | C#CCCC(C)[CH]O + [H] | 395 |
| O-H | C#CCCC(C)C[O] + [H] | 440 |

CCC=C[N+](=O)[O-]:

| bond | radicals formed | enthalpy of homolysis (kJ/mol) |
| --- | --- | --- |
| C-C | [CH3] + [CH2]C=C[N+](=O)[O-] | 312 |
| C-C | [CH2]C + [CH]=C[N+](=O)[O-] | 437 |
| C-H | [CH2]CC=C[N+](=O)[O-] + [H] | 428 |
| C-H | C[CH]C=C[N+](=O)[O-] + [H] | 346 |
| C-H | CC[C]=C[N+](=O)[O-] + [H] | 458 |
| C-H | CCC=[C][N+](=O)[O-] + [H] | 488 |
| C-N | [CH]=CCC + O=[N+][O-] | 306 |